# Calculated vibrations (isolated molecules, harmonic)

## C=C[C@H](N/C=C/C(=O)O)c1ccc(OC)cc1, C13H15NO3

Harmonic vibrations (cm^-1): 22, 38, 46, 60, 83, 89, 120, 144, 165, 184, 214, 231, 265, 269, 324, 363, 404, 409, 423, 455, 472, 496, 546, 583, 591, 597, 647, 671, 686, 746, 756, 805, 821, 827, 848, 874, 937, 945, 951, 980, 998, 1009, 1011, 1030, 1067, 1081, 1125, 1138, 1157, 1183, 1196, 1213, 1231, 1244, 1281, 1294, 1306, 1315, 1331, 1338, 1343, 1373, 1427, 1453, 1460, 1480, 1507, 1517, 1521, 1555, 1629, 1665, 1681, 1692, 1778, 3010, 3023, 3092, 3141, 3161, 3162, 3175, 3179, 3186, 3207, 3221, 3239, 3243, 3646, 3783
Zero-point energy: 683 kJ/mol
Entropy at 298.15 K (vibrations below 60 cm^-1 counted as 60): 553.3 J/(mol K)
Rotational constants (GHz): 1.286, 0.163, 0.157

## C=C[C@H](N/C=C\C(=O)O)c1ccc(OC)cc1, C13H15NO3

Harmonic vibrations (cm^-1): 23, 36, 40, 60, 89, 95, 118, 140, 167, 192, 247, 261, 314, 326, 348, 360, 376, 423, 427, 482, 529, 559, 574, 583, 621, 643, 668, 732, 737, 750, 770, 804, 815, 829, 841, 873, 929, 953, 957, 971, 985, 1012, 1025, 1032, 1039, 1082, 1104, 1131, 1165, 1183, 1192, 1197, 1211, 1227, 1284, 1301, 1309, 1318, 1336, 1342, 1358, 1392, 1413, 1450, 1454, 1480, 1507, 1518, 1530, 1556, 1628, 1663, 1674, 1695, 1734, 3024, 3027, 3093, 3147, 3158, 3160, 3174, 3186, 3186, 3207, 3221, 3244, 3246, 3503, 3782
Zero-point energy: 685 kJ/mol
Entropy at 298.15 K (vibrations below 60 cm^-1 counted as 60): 544.4 J/(mol K)
Rotational constants (GHz): 0.870, 0.213, 0.188

## C=C[C@H](NC(C)=O)OC(=O)CN, C7H12N2O3

Harmonic vibrations (cm^-1): 28, 44, 51, 64, 68, 78, 92, 154, 205, 211, 270, 306, 329, 358, 449, 470, 506, 568, 593, 623, 667, 685, 724, 900, 910, 922, 956, 958, 974, 1002, 1013, 1037, 1060, 1130, 1158, 1178, 1192, 1222, 1265, 1315, 1345, 1388, 1396, 1406, 1414, 1452, 1470, 1478, 1496, 1535, 1681, 1702, 1772, 1808, 3056, 3060, 3105, 3118, 3132, 3160, 3167, 3177, 3254, 3513, 3589, 3638
Zero-point energy: 515 kJ/mol
Entropy at 298.15 K (vibrations below 60 cm^-1 counted as 60): 503.1 J/(mol K)
Rotational constants (GHz): 1.265, 0.584, 0.454

## CS(=O)(=O)c1ccncc1C(=O)O, C7H7NO4S

Harmonic vibrations (cm^-1): 46, 86, 105, 145, 166, 195, 219, 246, 289, 321, 354, 374, 427, 476, 534, 550, 577, 614, 662, 696, 746, 774, 798, 810, 870, 962, 983, 990, 1009, 1062, 1105, 1144, 1189, 1205, 1230, 1255, 1306, 1352, 1383, 1397, 1432, 1454, 1474, 1515, 1602, 1621, 1807, 3061, 3164, 3187, 3192, 3193, 3222, 3763
Zero-point energy: 373 kJ/mol
Entropy at 298.15 K (vibrations below 60 cm^-1 counted as 60): 447.6 J/(mol K)
Rotational constants (GHz): 0.957, 0.751, 0.484

## CC(C)CO/C=C/c1ccc(N)cc1, C12H17NO

Harmonic vibrations (cm^-1): 29, 36, 58, 90, 122, 143, 190, 215, 219, 254, 263, 289, 336, 356, 388, 403, 415, 439, 467, 491, 526, 624, 651, 654, 734, 810, 821, 827, 850, 855, 891, 930, 937, 950, 958, 967, 968, 995, 1021, 1033, 1092, 1145, 1167, 1192, 1199, 1200, 1215, 1266, 1284, 1304, 1311, 1335, 1339, 1356, 1367, 1381, 1408, 1418, 1431, 1467, 1495, 1498, 1511, 1517, 1522, 1558, 1626, 1656, 1674, 1693, 2992, 3029, 3030, 3034, 3048, 3100, 3105, 3116, 3134, 3166, 3168, 3183, 3187, 3189, 3198, 3562, 3663
Zero-point energy: 704 kJ/mol
Entropy at 298.15 K (vibrations below 60 cm^-1 counted as 60): 502.6 J/(mol K)
Rotational constants (GHz): 2.670, 0.209, 0.197

## C=C(CO[C@H]1CCCOC1)[Si](C)(C)C, C11H22O2Si

Harmonic vibrations (cm^-1): 20, 31, 48, 77, 102, 135, 141, 151, 163, 168, 179, 203, 210, 218, 228, 239, 307, 358, 371, 388, 440, 463, 476, 533, 586, 628, 666, 678, 699, 704, 721, 771, 780, 824, 862, 865, 875, 878, 894, 940, 956, 977, 992, 997, 1030, 1059, 1068, 1145, 1157, 1162, 1192, 1205, 1238, 1245, 1278, 1282, 1284, 1291, 1300, 1324, 1332, 1348, 1380, 1391, 1397, 1411, 1427, 1454, 1457, 1462, 1465, 1467, 1472, 1480, 1485, 1496, 1503, 1512, 1516, 1656, 2964, 2975, 2982, 2992, 3022, 3025, 3026, 3029, 3031, 3041, 3087, 3094, 3106, 3107, 3109, 3110, 3111, 3113, 3114, 3114, 3129, 3205
Zero-point energy: 824 kJ/mol
Entropy at 298.15 K (vibrations below 60 cm^-1 counted as 60): 559.1 J/(mol K)
Rotational constants (GHz): 1.255, 0.285, 0.256